Tautomers (calculated, gas phase, 298.15 K, ±3 kJ/mol):

tautomer A	tautomer B	ΔH (A to B) (kJ/mol)	ΔG (A to B) (kJ/mol)
CC(=O)OCNC(=O)CS(C)(=O)=O	CC(=O)OCNC(O)=CS(C)(=O)=O	58	58
CC(=O)OCNC(=O)CS(C)(=O)=O	C=C(O)OCNC(=O)CS(C)(=O)=O	114	115
CC(=O)OCNC(=O)CS(C)(=O)=O	CC(=O)OCN=C(O)CS(C)(=O)=O	55	55
CC(=O)OCNC(=O)CS(C)(=O)=O	C=C(O)OCN=C(O)CS(C)(=O)=O	174	176
CC(=O)OCNC(=O)Cc1ccc(C)cc1	CC(=O)OCNC(O)=Cc1ccc(C)cc1	89	88
CC(=O)OCNC(=O)Cc1ccc(C)cc1	CC(=O)OCN=C(O)Cc1ccc(C)cc1	65	65
CC(=O)OCNC(=O)Cc1ccc(C)cc1	C=C(O)OCNC(O)=Cc1ccc(C)cc1	199	201
CC(=O)OCNC(=O)Cc1ccc(C)cc1	C=C(O)OCNC(=O)Cc1ccc(C)cc1	107	111
CC(=O)OCNC(=O)Cc1ccc(F)cc1	C=C(O)OCN=C(O)Cc1ccc(F)cc1	174	177
CC(=O)OCNC(=O)Cc1ccc(F)cc1	C=C(O)OCNC(=O)Cc1ccc(F)cc1	118	120
CC(=O)OCNC(=O)Cc1ccc(F)cc1	CC(=O)OCN=C(O)Cc1ccc(F)cc1	57	60
CC(=O)OCNC(=O)Cc1ccc(F)cc1	C=C(O)OCNC(O)=Cc1ccc(F)cc1	203	203
CC(=O)OCNC(=O)Cc1ccc([N+](=O)[O-])cc1	C=C(O)OCNC(=O)Cc1ccc([N+](=O)[O-])cc1	112	115
CC(=O)OCNC(=O)Cc1ccc([N+](=O)[O-])cc1	CC(=O)OCN=C(O)Cc1ccc([N+](=O)[O-])cc1	55	56
CC(=O)OCNC(=O)Cc1ccc([N+](=O)[O-])cc1	CC(=O)OCNC(O)=Cc1ccc([N+](=O)[O-])cc1	79	78
CC(=O)OCNC(=O)Cc1ccc([N+](=O)[O-])cc1	C=C(O)OCN=C(O)Cc1ccc([N+](=O)[O-])cc1	170	173